# Effects of one substituent (computed, gas phase, 298.15 K, machine-learned potential, ±0.6 kcal/mol)

## Addition of methanol to the carbonyl group with CO

| substituent | molecule | product | reaction enthalpy (kcal/mol) |
| --- | --- | --- | --- |
| nitro | CC(C)(C)CC(=O)C[N+](=O)[O-] | COC(O)(C[N+](=O)[O-])CC(C)(C)C | -9.3 |
| azidocarbonyl | CC(C)(C)CC(=O)CC(=O)N=[N+]=[N-] | COC(O)(CC(=O)N=[N+]=[N-])CC(C)(C)C | -8.7 |
| mercapto | CC(C)(C)CC(=O)CS | COC(O)(CS)CC(C)(C)C | -7.7 |
| ethynyl | C#CCC(=O)CC(C)(C)C | C#CCC(O)(CC(C)(C)C)OC | -7.6 |
| carbamoyl | CC(C)(C)CC(=O)CC(N)=O | COC(O)(CC(N)=O)CC(C)(C)C | -7.5 |
| methoxy | COCC(=O)CC(C)(C)C | COCC(O)(CC(C)(C)C)OC | -7.1 |
| dimethylamino | CN(C)CC(=O)CC(C)(C)C | COC(O)(CN(C)C)CC(C)(C)C | -6.8 |
| carboxy | CC(C)(C)CC(=O)CC(=O)O | COC(O)(CC(=O)O)CC(C)(C)C | -6.6 |
| vinyl | C=CCC(=O)CC(C)(C)C | C=CCC(O)(CC(C)(C)C)OC | -6.4 |
| fluoro | CC(C)(C)CC(=O)CF | COC(O)(CF)CC(C)(C)C | -6.4 |
| methylthio | CSCC(=O)CC(C)(C)C | COC(O)(CSC)CC(C)(C)C | -6.3 |
| phenyl | CC(C)(C)CC(=O)Cc1ccccc1 | COC(O)(Cc1ccccc1)CC(C)(C)C | -5.8 |
| H | CC(=O)CC(C)(C)C | COC(C)(O)CC(C)(C)C | -5.8 |
| cyclopropyl | CC(C)(C)CC(=O)CC1CC1 | COC(O)(CC1CC1)CC(C)(C)C | -5.6 |
| methylsulfonyloxy | CC(C)(C)CC(=O)COS(C)(=O)=O | COC(O)(COS(C)(=O)=O)CC(C)(C)C | -5.2 |
| methyl | CCC(=O)CC(C)(C)C | CCC(O)(CC(C)(C)C)OC | -5.1 |
| ethyl | CCCC(=O)CC(C)(C)C | CCCC(O)(CC(C)(C)C)OC | -5.0 |
| dimethoxyphosphoryl | COP(=O)(CC(=O)CC(C)(C)C)OC | COC(O)(CC(C)(C)C)CP(=O)(OC)OC | -4.5 |
| benzyl | CC(C)(C)CC(=O)CCc1ccccc1 | COC(O)(CCc1ccccc1)CC(C)(C)C | -3.7 |
| tert-butyl | CC(C)(C)CC(=O)CC(C)(C)C | COC(O)(CC(C)(C)C)CC(C)(C)C | -1.3 |

## Bond dissociation enthalpy

| substituent | molecule | product | bond dissociation enthalpy (kcal/mol) |
| --- | --- | --- | --- |
| dimethylamino | CN(C)c1cccc(NCC(F)(F)F)c1 | CN(C)c1[c]ccc(NCC(F)(F)F)c1 + [H] | 112.4 |
| tert-butyl | CC(C)(C)c1cccc(NCC(F)(F)F)c1 | CC(C)(C)c1[c]ccc(NCC(F)(F)F)c1 + [H] | 112.4 |
| vinyl | C=Cc1cccc(NCC(F)(F)F)c1 | C=Cc1[c]ccc(NCC(F)(F)F)c1 + [H] | 113.4 |
| aminomethyl | NCc1cccc(NCC(F)(F)F)c1 | NCc1[c]ccc(NCC(F)(F)F)c1 + [H] | 113.7 |
| methyl | Cc1cccc(NCC(F)(F)F)c1 | Cc1[c]ccc(NCC(F)(F)F)c1 + [H] | 113.7 |
| phenyl | FC(F)(F)CNc1cccc(-c2ccccc2)c1 | FC(F)(F)CNc1cc[c]c(-c2ccccc2)c1 + [H] | 113.8 |
| methoxy | COc1cccc(NCC(F)(F)F)c1 | COc1[c]ccc(NCC(F)(F)F)c1 + [H] | 113.8 |
| hydroxymethyl | OCc1cccc(NCC(F)(F)F)c1 | OCc1[c]ccc(NCC(F)(F)F)c1 + [H] | 113.9 |
| mercapto | FC(F)(F)CNc1cccc(S)c1 | FC(F)(F)CNc1cc[c]c(S)c1 + [H] | 114.1 |
| acetamido | CC(=O)Nc1cccc(NCC(F)(F)F)c1 | CC(=O)Nc1[c]ccc(NCC(F)(F)F)c1 + [H] | 114.2 |
| hydroxy | Oc1cccc(NCC(F)(F)F)c1 | Oc1[c]ccc(NCC(F)(F)F)c1 + [H] | 114.5 |
| formyl | O=Cc1cccc(NCC(F)(F)F)c1 | O=Cc1[c]ccc(NCC(F)(F)F)c1 + [H] | 114.6 |
| methoxycarbonyl | COC(=O)c1cccc(NCC(F)(F)F)c1 | COC(=O)c1[c]ccc(NCC(F)(F)F)c1 + [H] | 114.8 |
| carboxy | O=C(O)c1cccc(NCC(F)(F)F)c1 | O=C(O)c1[c]ccc(NCC(F)(F)F)c1 + [H] | 114.8 |
| ethynyl | C#Cc1cccc(NCC(F)(F)F)c1 | C#Cc1[c]ccc(NCC(F)(F)F)c1 + [H] | 115.1 |
| trifluoromethyl | FC(F)(F)CNc1cccc(C(F)(F)F)c1 | FC(F)(F)CNc1cc[c]c(C(F)(F)F)c1 + [H] | 115.3 |
| chloro | FC(F)(F)CNc1cccc(Cl)c1 | FC(F)(F)CNc1cc[c]c(Cl)c1 + [H] | 115.6 |
| cyano | N#Cc1cccc(NCC(F)(F)F)c1 | N#Cc1[c]ccc(NCC(F)(F)F)c1 + [H] | 115.7 |
| methylsulfonyl | CS(=O)(=O)c1cccc(NCC(F)(F)F)c1 | CS(=O)(=O)c1[c]ccc(NCC(F)(F)F)c1 + [H] | 115.7 |
| fluoro | Fc1cccc(NCC(F)(F)F)c1 | Fc1[c]ccc(NCC(F)(F)F)c1 + [H] | 116.4 |

## Proton affinity

| substituent | molecule | product | proton affinity (kcal/mol) |
| --- | --- | --- | --- |
| nitro | CNC(=O)OC[N+](=O)[O-] | CNC(=[OH+])OC[N+](=O)[O-] | 198.1 |
| trifluoromethyl | CNC(=O)OCC(F)(F)F | CNC(=[OH+])OCC(F)(F)F | 198.4 |
| chloro | CNC(=O)OCCl | CNC(=[OH+])OCCl | 203.3 |
| bromo | CNC(=O)OCBr | CNC(=[OH+])OCBr | 204.3 |
| hydroxy | CNC(=O)OCO | CNC(=[OH+])OCO | 207.4 |
| ethynyl | C#CCOC(=O)NC | C#CCOC(=[OH+])NC | 207.7 |
| methylsulfonyl | CNC(=O)OCS(C)(=O)=O | CNC(=[OH+])OCS(C)(=O)=O | 208.6 |
| isopropyl | CNC(=O)OCC(C)C | CNC(=[OH+])OCC(C)C | 208.6 |
| methyl | CCOC(=O)NC | CCOC(=[OH+])NC | 209.2 |
| vinyl | C=CCOC(=O)NC | C=CCOC(=[OH+])NC | 210.5 |
| carboxy | CNC(=O)OCC(=O)O | CNC(=[OH+])OCC(=O)O | 210.8 |
| cyclopropyl | CNC(=O)OCC1CC1 | CNC(=[OH+])OCC1CC1 | 212.2 |
| methylthio | CNC(=O)OCSC | CNC(=[OH+])OCSC | 212.8 |
| phenyl | CNC(=O)OCc1ccccc1 | CNC(=[OH+])OCc1ccccc1 | 213.1 |
| methoxy | CNC(=O)OCOC | CNC(=[OH+])OCOC | 214.2 |
| methoxycarbonyl | CNC(=O)OCC(=O)OC | CNC(=[OH+])OCC(=O)OC | 214.9 |
| acetoxy | CNC(=O)OCOC(C)=O | CNC(=[OH+])OCOC(C)=O | 215.7 |
| hydroxymethyl | CNC(=O)OCCO | CNC(=[OH+])OCCO | 217.5 |
| carbamoyl | CNC(=O)OCC(N)=O | CNC(=[OH+])OCC(N)=O | 219.0 |
| acetamido | CNC(=O)OCNC(C)=O | CNC(=[OH+])OCNC(C)=O | 222.6 |